Electron affinities of radicals (computed, isolated molecules, 298.15 K, ±2 kJ/mol):

radical	anion	electron affinity (kJ/mol)
[CH2]C(=O)NCC(=S)C(F)(F)F	[CH2-]C(=O)NCC(=S)C(F)(F)F	189
[CH2]C(=O)CC(=S)CC(=O)O	[CH2-]C(=O)CC(=S)CC(=O)O	245
[CH2]C(=O)CC(=S)c1ccncc1	[CH2-]C(=O)CC(=S)c1ccncc1	248
[CH2]C(=O)CC(=S)S(C)(=O)=O	[CH2-]C(=O)CC(=S)S(C)(=O)=O	260
[CH2]C(=O)NC(=S)Cc1ccco1	[CH2-]C(=O)NC(=S)Cc1ccco1	263
[CH2]C(=O)NC(=S)CCC(C)=O	[CH2-]C(=O)NC(=S)CCC(C)=O	267
CC(=O)[CH]CC(=S)NC(C)=O	CC(=O)[CH-]CC(=S)NC(C)=O	271
[CH2]C(=O)CC(=S)CO	[CH2-]C(=O)CC(=S)CO	273
CC(=O)CCC(=S)[N]C(C)=O	CC(=O)CCC(=S)[N-]C(C)=O	275
CC(=O)[N]C(=S)Cc1ccco1	CC(=O)[N-]C(=S)Cc1ccco1	276
CC(=O)[CH]C(=S)[Si](C)(C)C	CC(=O)[CH-]C(=S)[Si](C)(C)C	285
CC(=O)CC(=S)[CH]C(=O)O	CC(=O)CC(=S)[CH-]C(=O)O	293
[CH2]S(=O)(=O)C(=S)CC(C)=O	[CH2-]S(=O)(=O)C(=S)CC(C)=O	298
CC(=O)[CH]C(=S)CO	CC(=O)[CH-]C(=S)CO	303
CC(=O)[CH]C(=S)c1ccncc1	CC(=O)[CH-]C(=S)c1ccncc1	306
CC(=O)[N]CC(=S)C(F)(F)F	CC(=O)[N-]CC(=S)C(F)(F)F	310
CC(=O)[CH]C(=S)S(C)(=O)=O	CC(=O)[CH-]C(=S)S(C)(=O)=O	330
CC(=O)[CH]C(=S)CC(=O)O	CC(=O)[CH-]C(=S)CC(=O)O	333
CC(=O)CC(=S)CC([O])=O	CC(=O)CC(=S)CC(=O)[O-]	397